Enthalpies of isomers of C6H8F3NO, calculated (gas phase, 298.15 K, machine-learned potential, ±0.9 kJ/mol)

isomer: relative enthalpy (kJ/mol)
C=C/C(COC(F)(F)F)=N/C: 5.0
C=C/C(COC(F)(F)F)=N\C: 0.0